Bond strengths (computed, isolated molecules, 298.15 K, from a machine-learned potential, ±0.5 kcal/mol)

CON1CCC(N)CC1=O:

bond	radicals formed	bond dissociation enthalpy (kcal/mol)
C-O	[CH3] + NC1CCN([O])C(=O)C1	58.9
N-O	C[O] + NC1CC[N]C(=O)C1	59.8
C-N	CON1CC[CH]CC1=O + [NH2]	86.7
C-H	[CH2]ON1CCC(N)CC1=O + [H]	98.5
C-H	CON1[CH]CC(N)CC1=O + [H]	92.5
C-H	CON1C[CH]C(N)CC1=O + [H]	101.4
C-H	CON1CC[C](N)CC1=O + [H]	91.3
N-H	CON1CCC([NH])CC1=O + [H]	101.1
C-H	CON1CCC(N)[CH]C1=O + [H]	95.4

COC(=O)C1CC(=O)N(F)C1:

bond	radicals formed	bond dissociation enthalpy (kcal/mol)
C-O	[CH3] + [O]C(=O)C1CC(=O)N(F)C1	89.5
C-O	C[O] + O=[C]C1CC(=O)N(F)C1	101.7
C-C	CO[C]=O + O=C1C[CH]CN1F	91.5
F-N	COC(=O)C1C[N]C(=O)C1 + [F]	69.8
C-H	[CH2]OC(=O)C1CC(=O)N(F)C1 + [H]	100.3
C-H	COC(=O)[C]1CC(=O)N(F)C1 + [H]	92.1
C-H	COC(=O)C1[CH]C(=O)N(F)C1 + [H]	96.0
C-H	COC(=O)C1[CH]N(F)C(=O)C1 + [H]	95.7

COC(=O)COC(=S)CCl:

bond	radicals formed	bond dissociation enthalpy (kcal/mol)
C-O	[CH3] + [O]C(=O)COC(=S)CCl	90.3
C-O	C[O] + O=[C]COC(=S)CCl	100.7
C-C	CO[C]=O + [CH2]OC(=S)CCl	90.4
C-O	[CH2]C(=O)OC + [O]C(=S)CCl	56.8
C-O	COC(=O)C[O] + S=[C]CCl	96.6
C-C	COC(=O)CO[C]=S + [CH2]Cl	86.3
C-Cl	[CH2]C(=S)OCC(=O)OC + [Cl]	70.1
C-H	[CH2]OC(=O)COC(=S)CCl + [H]	100.1
C-H	COC(=O)[CH]OC(=S)CCl + [H]	94.0
C-H	COC(=O)COC(=S)[CH]Cl + [H]	85.1